## Conformers of CP(C)[C@@H]1CCCC[C@@H](O[C@@H]2CCCN[C@@H]2C#CNO)C1 (computed, isolated molecules, atoms numbered as in the SMILES, hydrogens last, ±0.4 kJ/mol)

conformer	shape	energy above the lowest (kJ/mol)
1	C1-P2-C4-C5 -65°; C8-C9-O10-C11 -146°; C9-O10-C11-C12 -158°; C18-N19-O20-H48 -94°; O10 on C11 axial; C17 on C16 equatorial	0.00
2	C1-P2-C4-C5 -55°; C8-C9-O10-C11 -159°; C9-O10-C11-C12 -143°; C18-N19-O20-H48 116°; O10 on C11 axial; C17 on C16 equatorial	17.07
3	C1-P2-C4-C5 -162°; C8-C9-O10-C11 -168°; C9-O10-C11-C12 -179°; C18-N19-O20-H48 116°; O10 on C11 equatorial; C17 on C16 axial	18.78
4	C1-P2-C4-C5 -172°; C8-C9-O10-C11 -163°; C9-O10-C11-C12 -167°; C18-N19-O20-H48 117°; O10 on C11 equatorial; C17 on C16 axial	22.48
5	C1-P2-C4-C5 -175°; C8-C9-O10-C11 -89°; C9-O10-C11-C12 -85°; C18-N19-O20-H48 115°; O10 on C11 equatorial; C17 on C16 axial	23.56